Vibrations of C=C[C@]1(C)S[C@@H]1C#N, C6H7NS, computed (isolated molecules, harmonic):

Frequencies (harmonic, cm-1): 67, 130, 146, 232, 239, 288, 325, 336, 463, 496, 533, 594, 668, 725, 804, 952, 962, 992, 1001, 1032, 1064, 1111, 1190, 1286, 1321, 1359, 1418, 1449, 1490, 1504, 1692, 2290, 3038, 3118, 3139, 3144, 3160, 3161, 3254
Zero-point energy: 300.1 kJ/mol
Entropy at 298.15 K (vibrations below 60 cm^-1 counted as 60): 379.9 J/(mol K)
Rotational constants (GHz): 2.113, 1.571, 1.320